**Reaction enthalpies from bond strengths (calculated, gas phase, 298.15 K, bond dissociation enthalpies in kJ/mol, ±2 kJ/mol)**

NCCS(=O)(=O)NCO + hydrogen peroxide (OO) → NCO + O=S(=O)(CO)NCO; broken C-C in NCCS(=O)(=O)NCO 356, O-O in hydrogen peroxide (OO) 210; formed C-O in NCO 387, C-O in O=S(=O)(CO)NCO 406; ΔH 566 - 793 = -227 kJ/mol

NCCS(=O)(=O)NCS + hydrogen ([H][H]) → methylamine (CN) + CS(=O)(=O)NCS; broken C-C in NCCS(=O)(=O)NCS 358, H-H in hydrogen ([H][H]) 435; formed C-H in methylamine (CN) 388, C-H in CS(=O)(=O)NCS 436; ΔH 793 - 824 = -31 kJ/mol

NCNS(=O)(=O)CBr + methane (C) → ethylamine (CCN) + NS(=O)(=O)CBr; broken C-N in NCNS(=O)(=O)CBr 361, C-H in methane (C) 438; formed C-C in ethylamine (CCN) 345, N-H in NS(=O)(=O)CBr 450; ΔH 799 - 795 = 4 kJ/mol

NCNS(=O)(=O)CF + chloromethane (CCl) → fluoromethane (CF) + NCNS(=O)(=O)CCl; broken F-C in NCNS(=O)(=O)CF 462, C-Cl in chloromethane (CCl) 350; formed F-C in fluoromethane (CF) 461, C-Cl in NCNS(=O)(=O)CCl 350; ΔH 812 - 811 = 1 kJ/mol

NCS(=O)(=O)NCCl + ammonia (N) → NCS(=O)(=O)NC(N)Cl + hydrogen ([H][H]); broken C-H in NCS(=O)(=O)NCCl 405, N-H in ammonia (N) 449; formed C-N in NCS(=O)(=O)NC(N)Cl 368, H-H in hydrogen ([H][H]) 435; ΔH 854 - 803 = 51 kJ/mol